Computed bond dissociation enthalpies (isolated molecules, 298.15 K, ±0.4 kcal/mol)

**CC(C)C(C#N)CC=O**

bond: radicals formed, bond dissociation enthalpy (kcal/mol)
C-C: CC(C)[CH]C#N + [CH2]C=O, 74.7
C-C: isopropyl radical (C[CH]C) + N#C[CH]CC=O, 80.8
C-C: [CH2]C(C#N)C(C)C + formyl radical ([CH]=O), 83.8
C-H: CC(C)C(C#N)C[C]=O + hydrogen atom ([H]), 89.9
C-C: methyl radical ([CH3]) + C[CH]C(C#N)CC=O, 90.3
C-H: CC(C)[C](C#N)CC=O + hydrogen atom ([H]), 91.5
C-H: CC(C)C(C#N)[CH]C=O + hydrogen atom ([H]), 91.7
C-H: C[C](C)C(C#N)CC=O + hydrogen atom ([H]), 97.7
C-H: [CH2]C(C)C(C#N)CC=O + hydrogen atom ([H]), 101.6
C-C: CC(C)[CH]CC=O + [C]#N, 119.8

**CC(C)C(C)C#N**

C-C: isopropyl radical (C[CH]C) + C[CH]C#N, 80.1
C-C: CC(C)[CH]C#N + methyl radical ([CH3]), 82.5
C-C: methyl radical ([CH3]) + C[CH]C(C)C#N, 89.5
C-H: C[C](C#N)C(C)C + hydrogen atom ([H]), 90.3
C-H: C[C](C)C(C)C#N + hydrogen atom ([H]), 98.0
C-H: [CH2]C(C)C(C)C#N + hydrogen atom ([H]), 102.2
C-H: [CH2]C(C#N)C(C)C + hydrogen atom ([H]), 102.4
C-C: C[CH]C(C)C + [C]#N, 120.3

**CC(C)CCC#N**

C-C: [CH2]C(C)C + [CH2]C#N, 83.6
C-C: methyl radical ([CH3]) + C[CH]CCC#N, 88.6
C-C: isopropyl radical (C[CH]C) + [CH2]CC#N, 89.2
C-H: CC(C)C[CH]C#N + hydrogen atom ([H]), 92.7
C-H: C[C](C)CCC#N + hydrogen atom ([H]), 97.0
C-H: CC(C)[CH]CC#N + hydrogen atom ([H]), 100.5
C-H: [CH2]C(C)CCC#N + hydrogen atom ([H]), 101.7
C-C: [CH2]CC(C)C + [C]#N, 121.6

**CC(Cl)C#N**

C-Cl: C[CH]C#N + chlorine atom ([Cl]), 71.3
C-C: methyl radical ([CH3]) + N#C[CH]Cl, 81.8
C-H: C[C](Cl)C#N + hydrogen atom ([H]), 88.4
C-H: [CH2]C(Cl)C#N + hydrogen atom ([H]), 102.8
C-C: C[CH]Cl + [C]#N, 112.2

**CC(S)C#N**

C-S: C[CH]C#N + sulfanyl radical ([SH]), 63.3
C-C: methyl radical ([CH3]) + N#C[CH]S, 75.9
C-H: C[C](S)C#N + hydrogen atom ([H]), 84.7
S-H: CC([S])C#N + hydrogen atom ([H]), 88.5
C-H: [CH2]C(S)C#N + hydrogen atom ([H]), 102.9
C-C: C[CH]S + [C]#N, 110.9

**CC([SiH3])C#N**

C-Si: C[CH]C#N + [SiH3], 76.6
C-C: methyl radical ([CH3]) + N#C[CH][SiH3], 80.2
C-H: C[C]([SiH3])C#N + hydrogen atom ([H]), 89.4
Si-H: CC([SiH2])C#N + hydrogen atom ([H]), 92.9
C-H: [CH2]C([SiH3])C#N + hydrogen atom ([H]), 100.5
C-C: C[CH][SiH3] + [C]#N, 117.0